Calculated bond dissociation enthalpies (isolated molecules, 298.15 K, from a machine-learned potential, ±0.4 kcal/mol)

NC=CC=CCO:

bond: radicals formed, bond dissociation enthalpy (kcal/mol)
C-O: [CH2]C=CC=CN + [OH], 73.0
C-H: NC=CC=C[CH]O + [H], 75.5
N-H: [NH]C=CC=CCO + [H], 81.9
C-C: [CH]=CC=CN + [CH2]O, 98.8
C-H: NC=C[C]=CCO + [H], 99.6
C-N: [NH2] + [CH]=CC=CCO, 103.6
O-H: NC=CC=CC[O] + [H], 105.7
C-H: NC=[C]C=CCO + [H], 105.7
C-H: N[C]=CC=CCO + [H], 107.5
C-H: NC=CC=[C]CO + [H], 110.4
C-C: [CH]=CN + [CH]=CCO, 118.7

NC=CC=CCl:

N-H: [NH]C=CC=CCl + [H], 82.0
C-Cl: [CH]=CC=CN + [Cl], 96.9
C-H: NC=C[C]=CCl + [H], 99.6
C-N: [NH2] + [CH]=CC=CCl, 104.9
C-H: NC=[C]C=CCl + [H], 105.0
C-H: N[C]=CC=CCl + [H], 107.7
C-H: NC=CC=[C]Cl + [H], 110.3
C-C: [CH]=CN + [CH]=CCl, 120.3

NC=CC=CF:

N-H: [NH]C=CC=CF + [H], 81.8
C-H: NC=C[C]=CF + [H], 100.7
C-N: [NH2] + [CH]=CC=CF, 103.6
C-H: NC=[C]C=CF + [H], 106.3
C-H: N[C]=CC=CF + [H], 107.5
C-H: NC=CC=[C]F + [H], 114.2
C-C: [CH]=CN + [CH]=CF, 121.5
C-F: [CH]=CC=CN + [F], 124.6